Calculated conformers (gas phase, atoms numbered as in the SMILES, hydrogens last, from a machine-learned potential, ±0.4 kJ/mol):

c1nnc(OCCCCC[C@H]2CCCCOC2)[nH]1:

conformer: shape | ΔE (kJ/mol)
1: N3-C4-O5-C6 -46°; C4-O5-C6-C7 -67°; O5-C6-C7-C8 -53°; C6-C7-C8-C9 175°; C7-C8-C9-C10 -163°; hydrogen bond N18-H···O16 1.94 Å | 0.00
2: N3-C4-O5-C6 4°; C4-O5-C6-C7 -135°; O5-C6-C7-C8 59°; C6-C7-C8-C9 48°; C7-C8-C9-C10 58° | 4.59
3: N3-C4-O5-C6 -2°; C4-O5-C6-C7 -79°; O5-C6-C7-C8 -178°; C6-C7-C8-C9 -178°; C7-C8-C9-C10 72° | 6.67
4: N3-C4-O5-C6 -4°; C4-O5-C6-C7 -81°; O5-C6-C7-C8 177°; C6-C7-C8-C9 -100°; C7-C8-C9-C10 61° | 7.73
5: N3-C4-O5-C6 -3°; C4-O5-C6-C7 -80°; O5-C6-C7-C8 -173°; C6-C7-C8-C9 -64°; C7-C8-C9-C10 -168° | 8.61

CN(O)[C@]1(NO)S[C@H](Cc2nnsn2)C[C@]2(C(F)(F)F)N[C@H]12:

1: C1-N2-O3-H26 131°; C1-N2-C4-N5 164°; N2-C4-N5-O6 49°; C4-N5-O6-H28 130°; S7-C8-C9-C10 63° | 0.00
2: C1-N2-O3-H26 106°; C1-N2-C4-N5 -179°; N2-C4-N5-O6 54°; C4-N5-O6-H28 -41°; S7-C8-C9-C10 -58° | 7.15
3: C1-N2-O3-H26 -156°; C1-N2-C4-N5 177°; N2-C4-N5-O6 -179°; C4-N5-O6-H28 -123°; S7-C8-C9-C10 57° | 10.66
4: C1-N2-O3-H26 -125°; C1-N2-C4-N5 -73°; N2-C4-N5-O6 66°; C4-N5-O6-H28 129°; S7-C8-C9-C10 63° | 10.87
5: C1-N2-O3-H26 117°; C1-N2-C4-N5 179°; N2-C4-N5-O6 173°; C4-N5-O6-H28 -120°; S7-C8-C9-C10 177° | 10.93

CN(O)[C@]1(NO)S[C@H](Cc2nnsn2)C[C@]2(C(F)(F)F)N[C@@H]12:

1: C1-N2-O3-H26 119°; C1-N2-C4-N5 -179°; N2-C4-N5-O6 49°; C4-N5-O6-H28 127°; S7-C8-C9-C10 170° | 0.00
2: C1-N2-O3-H26 119°; C1-N2-C4-N5 -180°; N2-C4-N5-O6 49°; C4-N5-O6-H28 127°; S7-C8-C9-C10 172° | 0.01
3: C1-N2-O3-H26 145°; C1-N2-C4-N5 -69°; N2-C4-N5-O6 78°; C4-N5-O6-H28 126°; S7-C8-C9-C10 51°; hydrogen bond O3-H···N11 2.10 Å | 0.41
4: C1-N2-O3-H26 147°; C1-N2-C4-N5 -69°; N2-C4-N5-O6 77°; C4-N5-O6-H28 126°; S7-C8-C9-C10 51°; hydrogen bond O3-H···N14 2.19 Å | 2.99
5: C1-N2-O3-H26 -135°; C1-N2-C4-N5 -58°; N2-C4-N5-O6 86°; C4-N5-O6-H28 -123°; S7-C8-C9-C10 -59° | 6.54

CN(O)[C@]1(NO)S[C@H](Cc2nnsn2)C[C@@]2(C(F)(F)F)N[C@@H]12:

1: C1-N2-O3-H26 -134°; C1-N2-C4-N5 -55°; N2-C4-N5-O6 -81°; C4-N5-O6-H28 65°; S7-C8-C9-C10 62°; hydrogen bond O3-H···N11 1.92 Å; hydrogen bond O6-H···O3 2.00 Å | 0.00
2: C1-N2-O3-H26 -116°; C1-N2-C4-N5 66°; N2-C4-N5-O6 75°; C4-N5-O6-H28 -111°; S7-C8-C9-C10 173° | 0.84
3: C1-N2-O3-H26 168°; C1-N2-C4-N5 -174°; N2-C4-N5-O6 -75°; C4-N5-O6-H28 -47°; S7-C8-C9-C10 67°; hydrogen bond O3-H···O6 2.10 Å | 4.40
4: C1-N2-O3-H26 -146°; C1-N2-C4-N5 -65°; N2-C4-N5-O6 -176°; C4-N5-O6-H28 -118°; S7-C8-C9-C10 -77°; hydrogen bond O3-H···N14 2.08 Å | 7.97
5: C1-N2-O3-H26 -114°; C1-N2-C4-N5 69°; N2-C4-N5-O6 -178°; C4-N5-O6-H28 106°; S7-C8-C9-C10 63°; hydrogen bond N21-H···O6 2.20 Å | 17.50

CC#Cc1cc(SC)n[nH]1:

1: C5-C6-S7-C8 180° | 0.00
2: C5-C6-S7-C8 -180° | 0.03

O=C(O)CC[C@H](O)Br:

1: O1-C2-O3-H9 -1°; O1-C2-C4-C5 -1°; C2-C4-C5-C6 82°; C4-C5-C6-O7 -52°; C5-C6-O7-H15 -36°; hydrogen bond O7-H···O1 2.05 Å | 0.00
2: O1-C2-O3-H9 0°; O1-C2-C4-C5 0°; C2-C4-C5-C6 65°; C4-C5-C6-O7 -179°; C5-C6-O7-H15 174° | 2.32
3: O1-C2-O3-H9 0°; O1-C2-C4-C5 0°; C2-C4-C5-C6 -68°; C4-C5-C6-O7 -59°; C5-C6-O7-H15 176° | 3.17
4: O1-C2-O3-H9 0°; O1-C2-C4-C5 -3°; C2-C4-C5-C6 180°; C4-C5-C6-O7 55°; C5-C6-O7-H15 176° | 4.63
5: O1-C2-O3-H9 3°; O1-C2-C4-C5 -85°; C2-C4-C5-C6 50°; C4-C5-C6-O7 35°; C5-C6-O7-H15 -62°; hydrogen bond O7-H···O1 1.93 Å | 8.84